**Geometry and vibrations of CN(CC(=O)[C@H]1NCC[C@]2([Si](C)(C)C)CC[C@@H]12)[P@@](C)CNN, C15H33N4OPSi, calculated (gas phase, Å, at the energy minimum)**

Harmonic vibrations (cm^-1): 21, 39, 47, 60, 69, 98, 104, 125, 132, 148, 156, 163, 166, 175, 182, 196, 198, 200, 213, 218, 227, 228, 236, 249, 253, 259, 270, 287, 309, 315, 327, 364, 368, 373, 387, 409, 430, 470, 480, 526, 538, 593, 645, 655, 684, 688, 692, 696, 711, 724, 737, 766, 773, 775, 799, 811, 815, 851, 858, 865, 869, 874, 889, 895, 906, 913, 932, 962, 992, 999, 1014, 1022, 1042, 1051, 1089, 1091, 1120, 1140, 1146, 1148, 1152, 1154, 1186, 1195, 1220, 1232, 1239, 1242, 1258, 1260, 1283, 1284, 1285, 1292, 1301, 1302, 1318, 1325, 1337, 1348, 1354, 1366, 1381, 1406, 1442, 1447, 1450, 1458, 1458, 1461, 1465, 1468, 1471, 1475, 1480, 1482, 1484, 1490, 1494, 1500, 1506, 1517, 1521, 1533, 1687, 1766, 2953, 2956, 2968, 2986, 3009, 3017, 3022, 3025, 3026, 3028, 3030, 3036, 3065, 3068, 3078, 3083, 3087, 3088, 3096, 3100, 3104, 3109, 3110, 3111, 3124, 3130, 3130, 3132, 3168, 3411, 3513, 3530, 3540
Zero-point energy: 13.071 eV
Entropy at 298.15 K (vibrations below 60 cm^-1 counted as 60): 723.6 J/(mol K)
Rotational constants (GHz): 0.426, 0.161, 0.150

55
C15H33N4OPSi
H 2.775 -1.593 -0.556
C -3.231 -0.268 -0.136
H 1.065 2.910 -0.370
H 3.428 2.640 -2.690
H 2.475 1.498 -5.224
H -1.795 -1.444 4.579
P 2.999 0.300 -3.199
C 0.449 0.180 -0.763
H 0.968 0.921 -4.494
H 1.933 3.997 -1.211
H 0.987 -0.242 3.810
C -0.968 0.679 -0.531
H -1.420 -2.970 0.556
H 1.510 -1.861 3.362
C -0.523 1.854 1.996
H 2.030 -0.205 -5.354
H -3.883 -1.038 -0.547
Si -0.671 -1.409 2.352
H 0.160 -1.592 -1.900
C 2.007 0.664 -4.699
C 1.030 -0.955 2.985
N 2.036 -0.847 -2.408
H 1.661 -0.538 2.201
C 2.734 1.890 -2.282
H -2.060 -0.547 -1.773
H 0.226 -2.421 0.263
H -0.079 -3.633 1.505
N 1.351 2.360 -2.240
H -3.332 -1.457 1.677
C -1.600 -2.176 3.793
H 0.130 -0.110 -2.839
C -3.141 -0.419 1.400
H 3.042 1.681 -1.257
H -2.443 1.790 3.063
C -1.756 0.074 1.854
H -1.004 -2.978 4.232
H -1.099 1.504 -1.247
H -3.687 0.699 -0.386
O 1.357 0.418 0.005
H -2.557 -2.605 3.494
H -1.196 0.873 3.937
C -1.546 1.177 2.951
N 1.122 3.384 -1.266
H 2.165 -2.809 -1.695
H -0.489 2.942 1.983
H 0.474 1.449 2.128
H -2.187 1.797 0.735
H 3.716 -2.012 -1.998
C -0.474 -2.727 1.039
C 0.660 -0.628 -2.039
C -1.303 1.161 0.866
C 2.710 -1.865 -1.612
H 1.094 2.760 -3.131
N -1.918 -0.434 -0.779
H -3.932 0.181 1.859